**Conformers (computed, isolated molecules, atoms numbered as in the SMILES, hydrogens last, ±0.4 kJ/mol)**

C=CO[C@@H](/C=C\C=O)c1ccc(F)cc1:

conformer: shape, ΔE (kJ/mol)
- 1: C1-C2-O3-C4 3°; C2-O3-C4-C5 166°; O3-C4-C5-C6 -141°; C5-C6-C7-O8 -16°; O3-C4-C9-C10 149°, 0.00
- 2: C1-C2-O3-C4 1°; C2-O3-C4-C5 77°; O3-C4-C5-C6 -143°; C5-C6-C7-O8 -12°; O3-C4-C9-C10 148°, 1.38
- 3: C1-C2-O3-C4 4°; C2-O3-C4-C5 165°; O3-C4-C5-C6 -132°; C5-C6-C7-O8 -178°; O3-C4-C9-C10 153°, 4.70
- 4: C1-C2-O3-C4 168°; C2-O3-C4-C5 171°; O3-C4-C5-C6 -141°; C5-C6-C7-O8 -15°; O3-C4-C9-C10 149°, 5.30
- 5: C1-C2-O3-C4 0°; C2-O3-C4-C5 75°; O3-C4-C5-C6 -142°; C5-C6-C7-O8 -177°; O3-C4-C9-C10 148°, 7.02

C=C[C@@H](F)O/C=C/S(C)(=O)=O:

- 1: C1-C2-C3-F4 116°; C2-C3-O5-C6 170°; C3-O5-C6-C7 8°; C6-C7-S8-C9 -113°, 0.00
- 2: C1-C2-C3-F4 7°; C2-C3-O5-C6 168°; C3-O5-C6-C7 9°; C6-C7-S8-C9 -111°, 1.57
- 3: C1-C2-C3-F4 118°; C2-C3-O5-C6 170°; C3-O5-C6-C7 178°; C6-C7-S8-C9 111°, 2.59
- 4: C1-C2-C3-F4 7°; C2-C3-O5-C6 167°; C3-O5-C6-C7 176°; C6-C7-S8-C9 112°, 3.60
- 5: C1-C2-C3-F4 123°; C2-C3-O5-C6 -62°; C3-O5-C6-C7 171°; C6-C7-S8-C9 -110°, 7.28

COC/C=N\OC(=O)CCl:

- 1: C1-O2-C3-C4 178°; O2-C3-C4-N5 -179°; C4-N5-O6-C7 177°; N5-O6-C7-O8 179°; O6-C7-C9-Cl10 -179°, 0.00
- 2: C1-O2-C3-C4 -179°; O2-C3-C4-N5 178°; C4-N5-O6-C7 -171°; N5-O6-C7-O8 -171°; O6-C7-C9-Cl10 71°, 2.02
- 3: C1-O2-C3-C4 77°; O2-C3-C4-N5 -171°; C4-N5-O6-C7 179°; N5-O6-C7-O8 180°; O6-C7-C9-Cl10 -180°, 4.36
- 4: C1-O2-C3-C4 73°; O2-C3-C4-N5 -112°; C4-N5-O6-C7 172°; N5-O6-C7-O8 1°; O6-C7-C9-Cl10 53°, 9.08